## Calculated vibrations (gas phase, harmonic)

### OC[C@@H]1CCCCC[C@@H]([C@@H](O)[C@@H]2C[C@H]3CCCC[C@H]3C2)C1, C19H34O2

Frequencies (harmonic, cm-1): 26, 35, 49, 72, 78, 109, 128, 152, 166, 180, 195, 218, 225, 243, 252, 256, 271, 285, 298, 319, 329, 354, 359, 398, 419, 427, 445, 461, 479, 484, 533, 589, 601, 624, 678, 692, 750, 782, 784, 811, 817, 822, 854, 863, 869, 877, 901, 913, 925, 929, 944, 948, 963, 982, 998, 1020, 1021, 1035, 1043, 1048, 1060, 1069, 1081, 1083, 1098, 1115, 1116, 1125, 1130, 1138, 1144, 1156, 1166, 1174, 1185, 1189, 1215, 1220, 1241, 1257, 1262, 1265, 1275, 1287, 1290, 1293, 1305, 1310, 1317, 1320, 1322, 1332, 1341, 1345, 1350, 1360, 1371, 1374, 1375, 1376, 1388, 1391, 1395, 1399, 1402, 1405, 1406, 1409, 1414, 1424, 1425, 1429, 1486, 1487, 1488, 1488, 1492, 1494, 1496, 1501, 1502, 1509, 1511, 1516, 1520, 3003, 3010, 3011, 3013, 3015, 3016, 3017, 3020, 3023, 3025, 3026, 3031, 3032, 3034, 3035, 3039, 3044, 3045, 3053, 3059, 3060, 3063, 3064, 3067, 3074, 3076, 3077, 3079, 3084, 3086, 3093, 3100, 3822, 3853
Zero-point energy: 1342 kJ/mol
Entropy at 298.15 K (vibrations below 60 cm^-1 counted as 60): 614.0 J/(mol K)
Rotational constants (GHz): 0.473, 0.178, 0.154

### OC[C@@H]1CCCCC[C@@H]([C@@H](O)[C@H]2C[C@H]3CCCC[C@H]3C2)C1, C19H34O2

Frequencies (harmonic, cm-1): 21, 26, 50, 65, 91, 96, 133, 136, 152, 184, 196, 217, 234, 238, 252, 257, 271, 286, 303, 315, 322, 344, 357, 384, 397, 429, 435, 468, 473, 485, 490, 576, 583, 608, 665, 711, 758, 780, 793, 805, 818, 832, 849, 858, 868, 881, 914, 918, 927, 933, 957, 961, 983, 991, 999, 1020, 1028, 1037, 1046, 1056, 1066, 1076, 1085, 1103, 1104, 1106, 1117, 1119, 1128, 1139, 1146, 1157, 1165, 1166, 1175, 1196, 1205, 1243, 1250, 1255, 1259, 1263, 1276, 1281, 1288, 1298, 1302, 1303, 1321, 1326, 1335, 1338, 1341, 1345, 1354, 1360, 1371, 1373, 1374, 1379, 1388, 1389, 1390, 1394, 1402, 1402, 1405, 1406, 1414, 1420, 1423, 1426, 1479, 1486, 1488, 1489, 1495, 1495, 1498, 1500, 1505, 1506, 1512, 1512, 1518, 2987, 3001, 3004, 3007, 3008, 3010, 3012, 3016, 3017, 3021, 3024, 3024, 3026, 3034, 3034, 3035, 3039, 3043, 3053, 3056, 3059, 3062, 3067, 3068, 3070, 3074, 3075, 3078, 3081, 3084, 3089, 3096, 3827, 3842
Zero-point energy: 1340 kJ/mol
Entropy at 298.15 K (vibrations below 60 cm^-1 counted as 60): 617.8 J/(mol K)
Rotational constants (GHz): 0.497, 0.148, 0.147

### OC[C@@H]1CCCCC[C@@H]([C@H](O)C2C[C@@H]3CCCC[C@H]3C2)C1, C19H34O2

Frequencies (harmonic, cm-1): 24, 31, 39, 63, 82, 91, 121, 136, 165, 178, 198, 218, 225, 244, 255, 267, 278, 305, 322, 329, 334, 346, 367, 378, 434, 435, 446, 456, 470, 499, 522, 534, 576, 603, 618, 653, 733, 761, 788, 812, 834, 842, 857, 861, 876, 879, 900, 928, 932, 938, 952, 961, 969, 984, 1002, 1024, 1046, 1047, 1051, 1065, 1072, 1079, 1083, 1086, 1102, 1111, 1121, 1131, 1138, 1142, 1144, 1149, 1154, 1184, 1199, 1201, 1211, 1215, 1226, 1236, 1264, 1268, 1278, 1285, 1290, 1295, 1297, 1312, 1316, 1320, 1324, 1327, 1340, 1342, 1344, 1350, 1357, 1368, 1374, 1375, 1378, 1382, 1388, 1392, 1394, 1402, 1404, 1406, 1409, 1414, 1427, 1433, 1487, 1488, 1490, 1492, 1494, 1494, 1498, 1502, 1502, 1506, 1508, 1518, 1528, 2961, 2967, 2978, 2997, 3001, 3010, 3013, 3015, 3016, 3017, 3017, 3022, 3025, 3026, 3033, 3037, 3042, 3047, 3054, 3064, 3066, 3067, 3069, 3074, 3074, 3078, 3079, 3085, 3089, 3091, 3104, 3120, 3839, 3853
Zero-point energy: 1340 kJ/mol
Entropy at 298.15 K (vibrations below 60 cm^-1 counted as 60): 617.7 J/(mol K)
Rotational constants (GHz): 0.560, 0.148, 0.132

### OCC1CCCCCCC1, C9H18O

Frequencies (harmonic, cm-1): 74, 129, 137, 158, 205, 244, 268, 287, 316, 352, 402, 452, 483, 498, 543, 722, 749, 803, 814, 880, 888, 912, 939, 986, 996, 1014, 1033, 1076, 1111, 1113, 1114, 1132, 1152, 1171, 1203, 1215, 1258, 1279, 1283, 1293, 1319, 1331, 1348, 1373, 1382, 1384, 1394, 1399, 1400, 1408, 1411, 1423, 1486, 1490, 1491, 1492, 1498, 1514, 1519, 1523, 2983, 3009, 3015, 3017, 3018, 3020, 3030, 3046, 3055, 3056, 3061, 3062, 3067, 3072, 3084, 3087, 3098, 3842
Zero-point energy: 687 kJ/mol
Entropy at 298.15 K (vibrations below 60 cm^-1 counted as 60): 414.3 J/(mol K)
Rotational constants (GHz): 2.151, 0.869, 0.686

### OC[C@@H]1CCCCCc2ncncc21, C11H16N2O

Frequencies (harmonic, cm-1): 73, 85, 96, 133, 181, 218, 227, 272, 276, 308, 331, 378, 432, 447, 456, 488, 511, 570, 610, 616, 726, 773, 790, 813, 863, 879, 920, 933, 952, 979, 1008, 1012, 1034, 1070, 1073, 1092, 1113, 1123, 1153, 1168, 1181, 1200, 1214, 1234, 1250, 1278, 1285, 1297, 1321, 1332, 1370, 1372, 1378, 1381, 1394, 1398, 1407, 1426, 1438, 1477, 1489, 1492, 1497, 1505, 1506, 1524, 1599, 1624, 3012, 3016, 3019, 3029, 3033, 3052, 3057, 3069, 3077, 3080, 3083, 3101, 3113, 3161, 3188, 3822
Zero-point energy: 688 kJ/mol
Entropy at 298.15 K (vibrations below 60 cm^-1 counted as 60): 454.0 J/(mol K)
Rotational constants (GHz): 0.777, 0.729, 0.486

### OC[C@@H]1CCCCc2ncnnc21, C9H13N3O

Frequencies (harmonic, cm-1): 84, 96, 128, 181, 207, 228, 290, 310, 329, 356, 416, 461, 506, 514, 540, 569, 622, 636, 729, 818, 834, 841, 866, 917, 950, 971, 985, 992, 1031, 1069, 1085, 1107, 1110, 1124, 1154, 1178, 1189, 1229, 1255, 1259, 1280, 1301, 1305, 1352, 1376, 1382, 1389, 1395, 1404, 1409, 1437, 1458, 1484, 1489, 1494, 1500, 1506, 1574, 1590, 3015, 3020, 3021, 3029, 3030, 3036, 3067, 3075, 3085, 3096, 3116, 3206, 3777
Zero-point energy: 579 kJ/mol
Entropy at 298.15 K (vibrations below 60 cm^-1 counted as 60): 425.1 J/(mol K)
Rotational constants (GHz): 0.944, 0.901, 0.509